Molecules in contact (computed, isolated molecules, best geometry found, against the relaxed molecules far apart, ±0.4 kJ/mol):

pair: energy gained on contact (kJ/mol)
N#Cc1ccccc1 with O=C=O: 13
CF with c1ccc2ccccc2c1: 14
C=C[C@@H](C)F with Clc1ccccc1: 16
NC1=NCCO1 with Cc1ccccc1: 21
CSCCCF with Cl: 23
C/N=C/CC=O with CN: 24
CS[C@@H]1CS1 with N#Cc1ccccc1: 24
COC=O with OO: 33
C#CNC(N)=S with C1CCOC1: 34
N#C/C=N/O with C=O: 38
C[N+](C)(C)C with O=c1cccc[nH]1: 86
c1cc[nH+]cc1 with C1CCOC1: 93